Bond strengths of OCC1CCCC(S)O1, computed (isolated molecules, 298.15 K, from a machine-learned potential, ±0.5 kcal/mol):

| bond | radicals formed | bond dissociation enthalpy (kcal/mol) |
| --- | --- | --- |
| O-H | [O]CC1CCCC(S)O1 + hydrogen atom ([H]) | 107.1 |
| C-H | OCC1[CH]CCC(S)O1 + hydrogen atom ([H]) | 100.4 |
| C-H | OCC1C[CH]CC(S)O1 + hydrogen atom ([H]) | 99.2 |
| C-H | OCC1CC[CH]C(S)O1 + hydrogen atom ([H]) | 99.0 |
| C-H | OC[C]1CCCC(S)O1 + hydrogen atom ([H]) | 96.9 |
| C-O | hydroxyl radical ([OH]) + [CH2]C1CCCC(S)O1 | 96.3 |
| C-H | O[CH]C1CCCC(S)O1 + hydrogen atom ([H]) | 96.0 |
| C-H | OCC1CCC[C](S)O1 + hydrogen atom ([H]) | 93.6 |
| S-H | OCC1CCCC([S])O1 + hydrogen atom ([H]) | 87.5 |
| C-C | [CH2]O + SC1CCC[CH]O1 | 87.2 |
| C-S | OCC1CCC[CH]O1 + sulfanyl radical ([SH]) | 72.7 |